**Computed conformers (gas phase, atoms numbered as in the SMILES, hydrogens last, ±0.004 eV)**

NC(=O)COC(=O)/C=C\C1CC1

conformer: shape | ΔE (eV)
1: H13-N1-C2-O3 -1°; N1-C2-C4-O5 -3°; C2-C4-O5-C6 176°; C4-O5-C6-O7 0°; O5-C6-C8-C9 178° | 0.000
2: H13-N1-C2-O3 -2°; N1-C2-C4-O5 -8°; C2-C4-O5-C6 -90°; C4-O5-C6-O7 1°; O5-C6-C8-C9 -177° | 0.016
3: H13-N1-C2-O3 176°; N1-C2-C4-O5 -9°; C2-C4-O5-C6 168°; C4-O5-C6-O7 -1°; O5-C6-C8-C9 -18° | 0.080

N#Cc1ccc(CC(N)(C#N)C#N)cc1

1: C5-C6-C7-C8 -92°; C6-C7-C8-N9 59°; C7-C8-N9-H20 176° | 0.000
2: C5-C6-C7-C8 89°; C6-C7-C8-N9 -178°; C7-C8-N9-H20 177° | 0.024
3: C5-C6-C7-C8 -90°; C6-C7-C8-N9 -63°; C7-C8-N9-H20 174° | 0.072
4: C5-C6-C7-C8 -84°; C6-C7-C8-N9 -55°; C7-C8-N9-H20 -63° | 0.105

CS(=O)(=O)/C=C/CO

1: C1-S2-C5-C6 115°; C5-C6-C7-O8 -2°; C6-C7-O8-H16 -72° | 0.000
2: C1-S2-C5-C6 -115°; C5-C6-C7-O8 -5°; C6-C7-O8-H16 -73° | 0.026
3: C1-S2-C5-C6 -113°; C5-C6-C7-O8 126°; C6-C7-O8-H16 -61° | 0.058
4: C1-S2-C5-C6 -112°; C5-C6-C7-O8 -130°; C6-C7-O8-H16 -168° | 0.083
5: C1-S2-C5-C6 -114°; C5-C6-C7-O8 -124°; C6-C7-O8-H16 -70° | 0.084

O=C(CCCO)[C@H](O)c1ccc(Cl)cc1

1: O1-C2-C3-C4 -36°; C2-C3-C4-C5 -76°; C3-C4-C5-O6 50°; C4-C5-O6-H22 60°; O1-C2-C7-O8 0°; hydrogen bond O8-H···O1 1.97 Å | 0.000
2: O1-C2-C3-C4 -20°; C2-C3-C4-C5 -70°; C3-C4-C5-O6 -59°; C4-C5-O6-H22 -71°; O1-C2-C7-O8 -4°; hydrogen bond O8-H···O1 1.97 Å | 0.045
3: O1-C2-C3-C4 -7°; C2-C3-C4-C5 -178°; C3-C4-C5-O6 60°; C4-C5-O6-H22 73°; O1-C2-C7-O8 -1°; hydrogen bond O8-H···O1 1.96 Å | 0.060
4: O1-C2-C3-C4 -3°; C2-C3-C4-C5 179°; C3-C4-C5-O6 -60°; C4-C5-O6-H22 -178°; O1-C2-C7-O8 1°; hydrogen bond O8-H···O1 1.95 Å | 0.061
5: O1-C2-C3-C4 -19°; C2-C3-C4-C5 72°; C3-C4-C5-O6 -88°; C4-C5-O6-H22 46°; O1-C2-C7-O8 -2°; hydrogen bond O6-H···O1 1.90 Å; hydrogen bond O8-H···O1 1.97 Å | 0.062

COP(=O)(OC)OCc1cccs1

1: C1-O2-P3-O4 -171°; O2-P3-O5-C6 178°; O2-P3-O7-C8 -93°; P3-O7-C8-C9 77°; O7-C8-C9-C10 -93° | 0.000
2: C1-O2-P3-O4 50°; O2-P3-O5-C6 -61°; O2-P3-O7-C8 -158°; P3-O7-C8-C9 -79°; O7-C8-C9-C10 92° | 0.042
3: C1-O2-P3-O4 43°; O2-P3-O5-C6 -74°; O2-P3-O7-C8 -47°; P3-O7-C8-C9 90°; O7-C8-C9-C10 -114° | 0.047
4: C1-O2-P3-O4 33°; O2-P3-O5-C6 -53°; O2-P3-O7-C8 -91°; P3-O7-C8-C9 65°; O7-C8-C9-C10 -99° | 0.048
5: C1-O2-P3-O4 -45°; O2-P3-O5-C6 -172°; O2-P3-O7-C8 86°; P3-O7-C8-C9 164°; O7-C8-C9-C10 -110° | 0.054

CC(=O)Nc1c(O)nsc1C(=O)N[C@H]1CCCCC[C@H]2CCC[C@H]21

1: C1-C2-N4-C5 -177°; C2-N4-C5-C6 -15°; C5-C6-O7-H29 11°; S9-C10-C11-O12 -170°; C10-C11-N13-C14 177°; hydrogen bond N4-H···O12 1.85 Å; hydrogen bond O7-H···O3 1.61 Å | 0.000
2: C1-C2-N4-C5 176°; C2-N4-C5-C6 19°; C5-C6-O7-H29 -14°; S9-C10-C11-O12 166°; C10-C11-N13-C14 179°; hydrogen bond N4-H···O12 1.87 Å; hydrogen bond O7-H···O3 1.61 Å | 0.034
3: C1-C2-N4-C5 180°; C2-N4-C5-C6 7°; C5-C6-O7-H29 -5°; S9-C10-C11-O12 174°; C10-C11-N13-C14 -180°; hydrogen bond N4-H···O12 1.84 Å; hydrogen bond O7-H···O3 1.60 Å | 0.091
4: C1-C2-N4-C5 178°; C2-N4-C5-C6 13°; C5-C6-O7-H29 -10°; S9-C10-C11-O12 170°; C10-C11-N13-C14 -179°; hydrogen bond N4-H···O12 1.85 Å; hydrogen bond O7-H···O3 1.61 Å | 0.159
5: C1-C2-N4-C5 178°; C2-N4-C5-C6 10°; C5-C6-O7-H29 -7°; S9-C10-C11-O12 172°; C10-C11-N13-C14 -178°; hydrogen bond N4-H···O12 1.85 Å; hydrogen bond O7-H···O3 1.60 Å | 0.160